Bond dissociation enthalpies, calculated (isolated molecules, 298.15 K, ±0.5 kcal/mol):

COC(N)(C#N)CCF

| bond | radicals formed | bond dissociation enthalpy (kcal/mol) |
| --- | --- | --- |
| C-O | [CH3] + N#CC(N)([O])CCF | 86.0 |
| C-O | C[O] + N#C[C](N)CCF | 71.4 |
| C-N | CO[C](C#N)CCF + [NH2] | 77.1 |
| C-C | CO[C](N)CCF + [C]#N | 110.4 |
| C-C | CO[C](N)C#N + [CH2]CF | 77.0 |
| C-C | [CH2]C(N)(C#N)OC + [CH2]F | 94.1 |
| C-F | [CH2]CC(N)(C#N)OC + [F] | 112.1 |
| C-H | [CH2]OC(N)(C#N)CCF + [H] | 98.8 |
| N-H | COC([NH])(C#N)CCF + [H] | 102.9 |
| C-H | COC(N)(C#N)[CH]CF + [H] | 102.5 |
| C-H | COC(N)(C#N)C[CH]F + [H] | 100.3 |

NCCSCC1CC1

| bond | radicals formed | bond dissociation enthalpy (kcal/mol) |
| --- | --- | --- |
| C-N | [NH2] + [CH2]CSCC1CC1 | 85.0 |
| C-C | [CH2]N + [CH2]SCC1CC1 | 75.4 |
| C-S | [CH2]CN + [S]CC1CC1 | 74.4 |
| C-S | NCC[S] + [CH2]C1CC1 | 70.5 |
| C-C | [CH2]SCCN + [CH]1CC1 | 91.0 |
| N-H | [NH]CCSCC1CC1 + [H] | 100.4 |
| C-H | N[CH]CSCC1CC1 + [H] | 90.0 |
| C-H | NC[CH]SCC1CC1 + [H] | 93.2 |
| C-H | NCCS[CH]C1CC1 + [H] | 91.6 |
| C-H | NCCSC[C]1CC1 + [H] | 106.2 |
| C-H | NCCSCC1[CH]C1 + [H] | 109.0 |

N#Cc1cccc(C(=O)CCN)c1

| bond | radicals formed | bond dissociation enthalpy (kcal/mol) |
| --- | --- | --- |
| C-C | [C]#N + NCCC(=O)c1c[c]ccc1 | 132.9 |
| C-C | N#Cc1c[c]ccc1 + NCC[C]=O | 98.3 |
| C-C | N#Cc1cccc([C]=O)c1 + [CH2]CN | 87.0 |
| C-C | [CH2]C(=O)c1cccc(C#N)c1 + [CH2]N | 78.4 |
| C-N | [CH2]CC(=O)c1cccc(C#N)c1 + [NH2] | 87.0 |
| C-H | N#Cc1[c]ccc(C(=O)CCN)c1 + [H] | 114.7 |
| C-H | N#Cc1c[c]cc(C(=O)CCN)c1 + [H] | 113.4 |
| C-H | N#Cc1cc[c]c(C(=O)CCN)c1 + [H] | 112.5 |
| C-H | N#Cc1cccc(C(=O)[CH]CN)c1 + [H] | 93.7 |
| C-H | N#Cc1cccc(C(=O)C[CH]N)c1 + [H] | 91.5 |
| N-H | N#Cc1cccc(C(=O)CC[NH])c1 + [H] | 100.9 |
| C-H | N#Cc1[c]c(C(=O)CCN)ccc1 + [H] | 113.6 |

CS(=O)(=O)c1nc(C(N)=O)cs1

| bond | radicals formed | bond dissociation enthalpy (kcal/mol) |
| --- | --- | --- |
| C-S | [CH3] + NC(=O)c1csc([S](=O)=O)n1 | 73.7 |
| C-S | C[S](=O)=O + NC(=O)c1cs[c]n1 | 77.6 |
| C-C | CS(=O)(=O)c1n[c]cs1 + N[C]=O | 106.1 |
| C-N | CS(=O)(=O)c1nc([C]=O)cs1 + [NH2] | 104.2 |
| C-H | [CH2]S(=O)(=O)c1nc(C(N)=O)cs1 + [H] | 104.6 |
| N-H | CS(=O)(=O)c1nc(C([NH])=O)cs1 + [H] | 116.2 |
| C-H | CS(=O)(=O)c1nc(C(N)=O)[c]s1 + [H] | 120.6 |

C1CNC2CCC2CN1

| bond | radicals formed | bond dissociation enthalpy (kcal/mol) |
| --- | --- | --- |
| C-H | [CH]1CNC2CCC2CN1 + [H] | 91.0 |
| C-H | [CH]1CNCC2CCC2N1 + [H] | 92.5 |
| N-H | C1CNCC2CCC2[N]1 + [H] | 93.0 |
| C-H | C1CN[C]2CCC2CN1 + [H] | 91.4 |
| C-H | [CH]1CC2CNCCNC12 + [H] | 99.4 |
| C-H | [CH]1CC2NCCNCC12 + [H] | 99.4 |
| C-H | C1CNC2CC[C]2CN1 + [H] | 98.3 |
| C-H | [CH]1NCCNC2CCC12 + [H] | 92.0 |
| N-H | C1CNC2CCC2C[N]1 + [H] | 94.4 |

N#Cc1ccc(C2=CCC2)cc1

| bond | radicals formed | bond dissociation enthalpy (kcal/mol) |
| --- | --- | --- |
| C-C | [C]#N + [c]1ccc(C2=CCC2)cc1 | 134.3 |
| C-C | N#Cc1cc[c]cc1 + [C]1=CCC1 | 121.1 |
| C-H | N#Cc1[c]cc(C2=CCC2)cc1 + [H] | 114.3 |
| C-H | N#Cc1c[c]c(C2=CCC2)cc1 + [H] | 113.6 |
| C-H | N#Cc1ccc(C2=[C]CC2)cc1 + [H] | 111.7 |
| C-H | N#Cc1ccc(C2=C[CH]C2)cc1 + [H] | 85.4 |
| C-H | N#Cc1ccc(C2=CC[CH]2)cc1 + [H] | 92.3 |

CN(C)c1coc(C(F)(F)F)n1

| bond | radicals formed | bond dissociation enthalpy (kcal/mol) |
| --- | --- | --- |
| C-N | [CH3] + C[N]c1coc(C(F)(F)F)n1 | 70.8 |
| C-N | C[N]C + FC(F)(F)c1n[c]co1 | 104.8 |
| C-C | CN(C)c1co[c]n1 + F[C](F)F | 111.1 |
| C-F | CN(C)c1coc([C](F)F)n1 + [F] | 117.1 |
| C-H | [CH2]N(C)c1coc(C(F)(F)F)n1 + [H] | 92.5 |
| C-H | CN(C)c1[c]oc(C(F)(F)F)n1 + [H] | 114.3 |

O=CCC(C[SiH3])CCO

| bond | radicals formed | bond dissociation enthalpy (kcal/mol) |
| --- | --- | --- |
| C-C | [CH]=O + [CH2]C(C[SiH3])CCO | 85.5 |
| C-C | [CH2]C=O + OCC[CH]C[SiH3] | 80.1 |
| C-C | O=CC[CH]CCO + [CH2][SiH3] | 84.0 |
| C-Si | [CH2]C(CC=O)CCO + [SiH3] | 85.2 |
| C-C | O=CC[CH]C[SiH3] + [CH2]CO | 87.3 |
| C-C | [CH2]C(C[SiH3])CC=O + [CH2]O | 88.4 |
| C-O | [CH2]CC(C[SiH3])CC=O + [OH] | 96.3 |
| C-H | O=[C]CC(C[SiH3])CCO + [H] | 90.3 |
| C-H | O=C[CH]C(C[SiH3])CCO + [H] | 88.9 |
| C-H | O=CC[C](C[SiH3])CCO + [H] | 94.9 |
| C-H | O=CCC([CH][SiH3])CCO + [H] | 97.6 |
| Si-H | O=CCC(C[SiH2])CCO + [H] | 92.6 |
| C-H | O=CCC([CH]CO)C[SiH3] + [H] | 100.6 |
| C-H | O=CCC(C[SiH3])C[CH]O + [H] | 96.1 |
| O-H | [O]CCC(C[SiH3])CC=O + [H] | 107.5 |